**Computed vibrations (isolated molecules, harmonic)**

NCc1ccccc1C(F)F, C8H9F2N

Harmonic vibrations (cm^-1): 38, 93, 120, 162, 200, 273, 297, 343, 352, 436, 484, 552, 566, 597, 656, 750, 771, 815, 859, 865, 905, 975, 1004, 1007, 1050, 1069, 1077, 1094, 1151, 1175, 1179, 1217, 1258, 1290, 1322, 1347, 1408, 1413, 1429, 1493, 1527, 1536, 1633, 1654, 1661, 3008, 3087, 3141, 3173, 3191, 3205, 3220, 3499, 3588
Zero-point energy: 100.4 kcal/mol
Entropy at 298.15 K (vibrations below 60 cm^-1 counted as 60): 409.9 J/(mol K)
Rotational constants (GHz): 1.360, 1.053, 0.677

O=C(Nc1nn[nH]n1)[C@H]1N[C@@H]2NCC[C@@H]2CO1, C8H13N7O2

Harmonic vibrations (cm^-1): 21, 34, 62, 70, 90, 109, 189, 192, 226, 281, 325, 354, 366, 375, 425, 533, 555, 571, 594, 619, 645, 678, 699, 724, 758, 770, 787, 808, 835, 876, 905, 920, 966, 978, 999, 1017, 1036, 1042, 1056, 1074, 1095, 1116, 1131, 1161, 1170, 1185, 1204, 1228, 1243, 1248, 1277, 1286, 1298, 1312, 1331, 1340, 1346, 1363, 1375, 1387, 1415, 1419, 1465, 1473, 1487, 1502, 1508, 1520, 1573, 1619, 1791, 2900, 2982, 3046, 3052, 3058, 3090, 3107, 3118, 3124, 3500, 3554, 3601, 3666
Zero-point energy: 153.3 kcal/mol
Entropy at 298.15 K (vibrations below 60 cm^-1 counted as 60): 501.2 J/(mol K)
Rotational constants (GHz): 1.726, 0.201, 0.185

C=CCc1cccc(-c2ccc(N)cc2)c1, C15H15N

Harmonic vibrations (cm^-1): 26, 49, 68, 95, 107, 131, 190, 259, 273, 275, 302, 332, 384, 418, 433, 441, 482, 522, 561, 563, 576, 630, 646, 671, 709, 727, 743, 809, 828, 831, 849, 869, 915, 922, 937, 939, 955, 961, 974, 993, 1016, 1022, 1031, 1065, 1081, 1092, 1113, 1146, 1185, 1201, 1206, 1216, 1296, 1307, 1321, 1325, 1328, 1344, 1359, 1369, 1448, 1451, 1481, 1484, 1522, 1563, 1623, 1636, 1654, 1657, 1674, 1689, 3025, 3060, 3143, 3154, 3166, 3170, 3170, 3173, 3183, 3188, 3190, 3199, 3240, 3567, 3670
Zero-point energy: 162.4 kcal/mol
Entropy at 298.15 K (vibrations below 60 cm^-1 counted as 60): 496.4 J/(mol K)
Rotational constants (GHz): 1.222, 0.255, 0.223

C#CCCC(=O)[C@H](O)NC(C)=O, C8H11NO3

Harmonic vibrations (cm^-1): 30, 42, 58, 71, 85, 99, 119, 151, 225, 262, 292, 328, 352, 420, 480, 488, 529, 564, 586, 637, 649, 655, 692, 713, 784, 860, 959, 976, 1016, 1032, 1056, 1064, 1087, 1135, 1179, 1193, 1247, 1271, 1311, 1316, 1380, 1402, 1410, 1452, 1456, 1481, 1485, 1498, 1557, 1720, 1776, 2180, 2994, 3053, 3062, 3066, 3092, 3112, 3143, 3158, 3465, 3624, 3720
Zero-point energy: 114.8 kcal/mol
Entropy at 298.15 K (vibrations below 60 cm^-1 counted as 60): 491.6 J/(mol K)
Rotational constants (GHz): 3.024, 0.353, 0.322